**Conformers of CCO[C@H](N)[C@@H]1CCC[C@]1(NN)P(C)C (calculated, gas phase, atoms numbered as in the SMILES, hydrogens last, ±0.004 eV)**

conformer: shape | relative energy (eV)
1: C1-C2-O3-C4 109°; C2-O3-C4-N5 -65°; O3-C4-N5-H22 -58°; O3-C4-C6-C7 54°; C9-C10-N11-N12 -62° | 0.000
2: C1-C2-O3-C4 -175°; C2-O3-C4-N5 -72°; O3-C4-N5-H22 -45°; O3-C4-C6-C7 -45°; C9-C10-N11-N12 66° | 0.018
3: C1-C2-O3-C4 -176°; C2-O3-C4-N5 61°; O3-C4-N5-H22 75°; O3-C4-C6-C7 -38°; C9-C10-N11-N12 -179° | 0.019
4: C1-C2-O3-C4 -173°; C2-O3-C4-N5 -74°; O3-C4-N5-H22 81°; O3-C4-C6-C7 48°; C9-C10-N11-N12 49° | 0.024
5: C1-C2-O3-C4 -173°; C2-O3-C4-N5 -66°; O3-C4-N5-H22 70°; O3-C4-C6-C7 -168°; C9-C10-N11-N12 -61° | 0.033